Calculated conformers (isolated molecules, atoms numbered as in the SMILES, hydrogens last, ±0.4 kJ/mol)

CN(C)C[C@@H](N=O)c1ccc(N)cc1

| conformer | shape | energy above the lowest (kJ/mol) |
| --- | --- | --- |
| 1 | C1-N2-C4-C5 69°; N2-C4-C5-N6 58°; C4-C5-N6-O7 -121°; C4-C5-C8-C9 117°; C10-C11-N12-H26 26° | 0.00 |
| 2 | C1-N2-C4-C5 -157°; N2-C4-C5-N6 68°; C4-C5-N6-O7 25°; C4-C5-C8-C9 120°; C10-C11-N12-H26 27° | 4.37 |
| 3 | C1-N2-C4-C5 -165°; N2-C4-C5-N6 159°; C4-C5-N6-O7 -130°; C4-C5-C8-C9 -50°; C10-C11-N12-H26 -156° | 6.26 |
| 4 | C1-N2-C4-C5 75°; N2-C4-C5-N6 176°; C4-C5-N6-O7 -96°; C4-C5-C8-C9 120°; C10-C11-N12-H26 156° | 7.39 |
| 5 | C1-N2-C4-C5 63°; N2-C4-C5-N6 79°; C4-C5-N6-O7 -132°; C4-C5-C8-C9 124°; C10-C11-N12-H26 -26° | 7.79 |

COC[C@@H](CC=O)C[Si](C)(C)C

| conformer | shape | energy above the lowest (kJ/mol) |
| --- | --- | --- |
| 1 | C1-O2-C3-C4 179°; O2-C3-C4-C5 -67°; C3-C4-C5-C6 -70°; C4-C5-C6-O7 -4°; C3-C4-C8-Si9 58° | 0.00 |
| 2 | C1-O2-C3-C4 -179°; O2-C3-C4-C5 -65°; C3-C4-C5-C6 -163°; C4-C5-C6-O7 7°; C3-C4-C8-Si9 62° | 0.68 |
| 3 | C1-O2-C3-C4 81°; O2-C3-C4-C5 51°; C3-C4-C5-C6 -78°; C4-C5-C6-O7 -44°; C3-C4-C8-Si9 155° | 2.93 |
| 4 | C1-O2-C3-C4 -179°; O2-C3-C4-C5 -54°; C3-C4-C5-C6 -163°; C4-C5-C6-O7 7°; C3-C4-C8-Si9 -55° | 4.42 |
| 5 | C1-O2-C3-C4 -179°; O2-C3-C4-C5 52°; C3-C4-C5-C6 -79°; C4-C5-C6-O7 -60°; C3-C4-C8-Si9 153° | 4.74 |

CC(=O)N[C@@H]1CC[C@@H]2CNC[C@@]2(C=O)C1

| conformer | shape | energy above the lowest (kJ/mol) |
| --- | --- | --- |
| 1 | C1-C2-N4-C5 -177°; C2-N4-C5-C6 -77°; C11-C12-C13-O14 129°; N4 on C5 axial; C9 on C8 equatorial; C11 on C12 equatorial; C13 on C12 axial; hydrogen bond N4-H···O14 1.92 Å | 0.00 |
| 2 | C1-C2-N4-C5 -176°; C2-N4-C5-C6 -77°; C11-C12-C13-O14 126°; N4 on C5 axial; C9 on C8 equatorial; C11 on C12 equatorial; C13 on C12 axial; hydrogen bond N4-H···O14 1.93 Å | 1.48 |
| 3 | C1-C2-N4-C5 -179°; C2-N4-C5-C6 -160°; C11-C12-C13-O14 -113°; N4 on C5 axial; C9 on C8 equatorial; C11 on C12 equatorial; C13 on C12 axial | 1.56 |
| 4 | C1-C2-N4-C5 172°; C2-N4-C5-C6 -88°; C11-C12-C13-O14 -154°; N4 on C5 axial; C9 on C8 equatorial; C11 on C12 equatorial; C13 on C12 axial; hydrogen bond N4-H···O14 1.99 Å | 6.65 |
| 5 | C1-C2-N4-C5 176°; C2-N4-C5-C6 -162°; C11-C12-C13-O14 54°; N4 on C5 axial; C9 on C8 equatorial; C11 on C12 equatorial; C13 on C12 axial | 12.14 |

CC(=O)N[C@@H]1CC[C@@H]2CNC[C@]2(C=O)C1

| conformer | shape | energy above the lowest (kJ/mol) |
| --- | --- | --- |
| 1 | C1-C2-N4-C5 -176°; C2-N4-C5-C6 -165°; C11-C12-C13-O14 105°; N4 on C5 equatorial; C9 on C8 axial; C11 on C12 equatorial; C13 on C12 axial | 0.00 |
| 2 | C1-C2-N4-C5 177°; C2-N4-C5-C6 -78°; C11-C12-C13-O14 102°; N4 on C5 equatorial; C9 on C8 axial; C11 on C12 equatorial; C13 on C12 axial | 2.29 |
| 3 | C1-C2-N4-C5 175°; C2-N4-C5-C6 -79°; C11-C12-C13-O14 102°; N4 on C5 equatorial; C9 on C8 axial; C11 on C12 equatorial; C13 on C12 axial | 2.32 |
| 4 | C1-C2-N4-C5 14°; C2-N4-C5-C6 -152°; C11-C12-C13-O14 -123°; N4 on C5 equatorial; C9 on C8 axial; C11 on C12 equatorial; C13 on C12 axial | 4.83 |
| 5 | C1-C2-N4-C5 177°; C2-N4-C5-C6 59°; C11-C12-C13-O14 -125° | 5.25 |

CC(=O)N[C@@H]1CC[C@H]2CNC[C@]2(C=O)C1

| conformer | shape | energy above the lowest (kJ/mol) |
| --- | --- | --- |
| 1 | C1-C2-N4-C5 -179°; C2-N4-C5-C6 -158°; C11-C12-C13-O14 85°; N4 on C5 equatorial; C9 on C8 equatorial; C11 on C12 equatorial; C13 on C12 axial | 0.00 |
| 2 | C1-C2-N4-C5 179°; C2-N4-C5-C6 64°; C11-C12-C13-O14 -128°; N4 on C5 equatorial; C9 on C8 equatorial; C11 on C12 equatorial; C13 on C12 axial | 5.05 |
| 3 | C1-C2-N4-C5 -179°; C2-N4-C5-C6 -77°; C11-C12-C13-O14 -116°; N4 on C5 equatorial; C9 on C8 equatorial; C11 on C12 equatorial; C13 on C12 axial | 6.54 |

O=C1OCC[C@@H]1S

| conformer | shape | energy above the lowest (kJ/mol) |
| --- | --- | --- |
| 1 | C5-C6-S7-H13 -162° | 0.00 |
| 2 | C5-C6-S7-H13 -156° | 2.03 |
| 3 | C5-C6-S7-H13 -63° | 7.61 |
| 4 | C5-C6-S7-H13 61° | 8.38 |
| 5 | C5-C6-S7-H13 62° | 8.49 |